**Acidities of COCC(CN)C1CC1 (calculated, gas phase, 298.15 K, ±0.5 kcal/mol)**

ion formed: atom, deprotonation enthalpy (kcal/mol)
COCC(C[NH-])C1CC1: N, 393.3